**Calculated acidities (isolated molecules, 298.15 K, machine-learned potential, ±1.9 kJ/mol)**

CC(C)C1CCNCN1

ion formed,atom,deprotonation enthalpy (kJ/mol)
CC(C)C1CCNC[N-]1,N,1601.6
CC(C)C1CC[N-]CN1,N,1613.0

NCCCCO

ion formed,atom,deprotonation enthalpy (kJ/mol)
NCCCC[O-],O,1558.7

CSCC(=O)CC=O

ion formed,atom,deprotonation enthalpy (kJ/mol)
CSCC(=O)[CH-]C=O,C,1399.3
CS[CH-]C(=O)CC=O,C,1449.2

Cc1ccc(S)cc1

ion formed,atom,deprotonation enthalpy (kJ/mol)
Cc1ccc([S-])cc1,S,1426.3